Bonds broken and formed (computed, gas phase, 298.15 K, bond dissociation enthalpies in kcal/mol, machine-learned potential, ±0.7 kcal/mol):

CC(C)(C)c1cccc(C(=O)OC[N+](=O)[O-])c1 + water, O -> O=C(O)OC[N+](=O)[O-] + tert-butylbenzene, CC(C)(C)c1ccccc1; broken C-C in CC(C)(C)c1cccc(C(=O)OC[N+](=O)[O-])c1 111.6, O-H in water, O 118.6; formed C-O in O=C(O)OC[N+](=O)[O-] 114.5, C-H in tert-butylbenzene, CC(C)(C)c1ccccc1 112.3; ΔH 230.2 - 226.8 = 3.4 kcal/mol

CC(C)COC(=O)c1cccc(C(F)(F)F)c1 + chloromethane, CCl -> methane, C + CC(C)C(Cl)OC(=O)c1cccc(C(F)(F)F)c1; broken H-C in CC(C)COC(=O)c1cccc(C(F)(F)F)c1 98.4, C-Cl in chloromethane, CCl 83.6; formed H-C in methane, C 104.7, C-Cl in CC(C)C(Cl)OC(=O)c1cccc(C(F)(F)F)c1 83.5; ΔH 182.0 - 188.2 = -6.2 kcal/mol